# Conformers (computed, isolated molecules, atoms numbered as in the SMILES, hydrogens last, machine-learned potential, ±0.4 kJ/mol)

## CS(=O)(=O)c1cccc2ccc(CN)cc12

| conformer | shape | energy above the lowest (kJ/mol) |
| --- | --- | --- |
| 1 | C1-S2-C5-C6 -108°; C11-C12-C13-N14 -52°; C12-C13-N14-H27 176° | 0.0 |
| 2 | C1-S2-C5-C6 110°; C11-C12-C13-N14 175°; C12-C13-N14-H27 175° | 0.3 |
| 3 | C1-S2-C5-C6 -108°; C11-C12-C13-N14 -76°; C12-C13-N14-H27 -58° | 2.0 |
| 4 | C1-S2-C5-C6 108°; C11-C12-C13-N14 -72°; C12-C13-N14-H27 60° | 3.1 |

## C[C@H](CC(=O)O)OC(=O)CBr

| conformer | shape | energy above the lowest (kJ/mol) |
| --- | --- | --- |
| 1 | C1-C2-C3-C4 175°; C2-C3-C4-O5 -16°; C3-C4-O6-H18 178°; C1-C2-O7-C8 -83°; C2-O7-C8-O9 -1° | 0.0 |
| 2 | C1-C2-C3-C4 175°; C2-C3-C4-O5 -22°; C3-C4-O6-H18 178°; C1-C2-O7-C8 -88°; C2-O7-C8-O9 5° | 2.1 |
| 3 | C1-C2-C3-C4 176°; C2-C3-C4-O5 -15°; C3-C4-O6-H18 178°; C1-C2-O7-C8 -87°; C2-O7-C8-O9 6° | 3.5 |
| 4 | C1-C2-C3-C4 71°; C2-C3-C4-O5 6°; C3-C4-O6-H18 -178°; C1-C2-O7-C8 -159°; C2-O7-C8-O9 -2° | 4.7 |
| 5 | C1-C2-C3-C4 61°; C2-C3-C4-O5 -125°; C3-C4-O6-H18 179°; C1-C2-O7-C8 -160°; C2-O7-C8-O9 4° | 4.8 |

## C=C[C@H](OC(=O)CCF)C(F)F

| conformer | shape | energy above the lowest (kJ/mol) |
| --- | --- | --- |
| 1 | C1-C2-C3-O4 -126°; C2-C3-O4-C5 157°; C3-O4-C5-O6 3°; O4-C5-C7-C8 -176°; C5-C7-C8-F9 -179° | 0.0 |
| 2 | C1-C2-C3-O4 -4°; C2-C3-O4-C5 157°; C3-O4-C5-O6 2°; O4-C5-C7-C8 146°; C5-C7-C8-F9 -68° | 0.0 |
| 3 | C1-C2-C3-O4 -125°; C2-C3-O4-C5 157°; C3-O4-C5-O6 4°; O4-C5-C7-C8 51°; C5-C7-C8-F9 59° | 1.0 |
| 4 | C1-C2-C3-O4 -127°; C2-C3-O4-C5 133°; C3-O4-C5-O6 -4°; O4-C5-C7-C8 157°; C5-C7-C8-F9 -71° | 1.1 |
| 5 | C1-C2-C3-O4 -4°; C2-C3-O4-C5 154°; C3-O4-C5-O6 -1°; O4-C5-C7-C8 -53°; C5-C7-C8-F9 -59° | 1.6 |

## O=[N+]([O-])[C@H]1C=C1c1ccco1

| conformer | shape | energy above the lowest (kJ/mol) |
| --- | --- | --- |
| 1 | O1-N2-C4-C5 156°; C5-C6-C7-C8 177° | 0.0 |
| 2 | O1-N2-C4-C5 -29°; C5-C6-C7-C8 1° | 3.5 |